# Bond dissociation enthalpies, computed (isolated molecules, 298.15 K, ±1.9 kJ/mol)

## COC(C#N)CN(C)C

bond: radicals formed, bond dissociation enthalpy (kJ/mol)
- C-C: CO[CH]C#N + [CH2]N(C)C, 287.5
- C-O: methoxy radical (C[O]) + CN(C)C[CH]C#N, 315.0
- C-N: C[N]CC(C#N)OC + methyl radical ([CH3]), 324.6
- C-O: methyl radical ([CH3]) + CN(C)CC([O])C#N, 335.6
- C-N: [CH2]C(C#N)OC + C[N]C, 336.7
- C-H: CO[C](C#N)CN(C)C + hydrogen atom ([H]), 355.8
- C-H: COC(C#N)[CH]N(C)C + hydrogen atom ([H]), 379.8
- C-H: [CH2]N(C)CC(C#N)OC + hydrogen atom ([H]), 386.3
- C-H: [CH2]OC(C#N)CN(C)C + hydrogen atom ([H]), 409.7
- C-C: CO[CH]CN(C)C + [C]#N, 472.6

## Oc1cnco1

- O-H: [O]c1cnco1 + hydrogen atom ([H]), 290.9
- C-O: hydroxyl radical ([OH]) + [c]1cnco1, 493.6
- C-H: Oc1cn[c]o1 + hydrogen atom ([H]), 497.1
- C-H: Oc1[c]nco1 + hydrogen atom ([H]), 504.2